Effects of one substituent, computed (isolated molecules, 298.15 K, machine-learned potential, ±3 kJ/mol)

Bond dissociation enthalpy:

substituent	molecule	product	bond dissociation enthalpy (kJ/mol)
tert-butyl	CN(CC#N)C(=O)CC(C)(C)C	C[N]CC#N + CC(C)(C)C[C]=O	376
bromo	CN(CC#N)C(=O)CBr	C[N]CC#N + O=[C]CBr	376
amino	CN(CC#N)C(=O)CN	C[N]CC#N + NC[C]=O	379
formyl	CN(CC#N)C(=O)CC=O	C[N]CC#N + O=[C]CC=O	384
carboxy	CN(CC#N)C(=O)CC(=O)O	C[N]CC#N + O=[C]CC(=O)O	388

substituent	molecule	product	bond dissociation enthalpy (kJ/mol)
amino	CSc1cccc(OCN)c1	CSc1c[c]cc(OCN)c1 + [H]	470
benzyl	CSc1cccc(OCCc2ccccc2)c1	CSc1c[c]cc(OCCc2ccccc2)c1 + [H]	470
acetoxy	CSc1cccc(OCOC(C)=O)c1	CSc1c[c]cc(OCOC(C)=O)c1 + [H]	471
trifluoromethyl	CSc1cccc(OCC(F)(F)F)c1	CSc1c[c]cc(OCC(F)(F)F)c1 + [H]	472
methylsulfonyl	CSc1cccc(OCS(C)(=O)=O)c1	CSc1c[c]cc(OCS(C)(=O)=O)c1 + [H]	472

Hydrolysis of the C(=O)-O bond with O:

substituent	molecule	product	reaction enthalpy (kJ/mol)
methylsulfonyl	CS(=O)(=O)COC(=O)NCCN	CS(=O)(=O)CO + NCCNC(=O)O	-1
fluoro	NCCNC(=O)OCF	NCCNC(=O)O + OCF	2
ethynyl	C#CCOC(=O)NCCN	C#CCO + NCCNC(=O)O	7
trifluoromethyl	NCCNC(=O)OCC(F)(F)F	NCCNC(=O)O + OCC(F)(F)F	8
methyl	CCOC(=O)NCCN	CCO + NCCNC(=O)O	16